## Binding of pairs of molecules, computed (gas phase, best geometry found, against the relaxed molecules far apart, ±0.1 kcal/mol)

pair,binding energy (kcal/mol)
c1cc[nH]c1 with O=c1cccc[nH]1,10.7